Calculated conformers of C=C(C)C/C(=N/CBr)OC (isolated molecules, atoms numbered as in the SMILES, hydrogens last, from a machine-learned potential, ±0.4 kJ/mol)

conformer	shape	ΔE (kJ/mol)
1	C1-C2-C4-C5 -132°; C2-C4-C5-N6 -101°; C5-N6-C7-Br8 -79°; C4-C5-O9-C10 8°	0.0
2	C1-C2-C4-C5 10°; C2-C4-C5-N6 -101°; C5-N6-C7-Br8 -80°; C4-C5-O9-C10 7°	0.2
3	C1-C2-C4-C5 9°; C2-C4-C5-N6 -105°; C5-N6-C7-Br8 77°; C4-C5-O9-C10 13°	2.3
4	C1-C2-C4-C5 -130°; C2-C4-C5-N6 -106°; C5-N6-C7-Br8 76°; C4-C5-O9-C10 20°	2.3
5	C1-C2-C4-C5 -113°; C2-C4-C5-N6 7°; C5-N6-C7-Br8 80°; C4-C5-O9-C10 5°	6.1